# Bond lengths and angles, calculated (isolated molecules, atoms numbered as in the SMILES, hydrogens last)

## CP(C)[C@@H]1CCC=C1c1ccccc1

bond: length (Å)
- C1-P2: 1.837
- P2-C3: 1.840
- P2-C4: 1.863
- C4-C5: 1.542
- C5-C6: 1.537
- C6-C7: 1.502
- C7=C8: 1.342
- C8-C9: 1.472
- C9:C10: 1.398
- C10:C11: 1.390
- C11:C12: 1.391
- C12:C13: 1.391
- C13:C14: 1.389
- C8-C4: 1.515
- C14:C9: 1.399

angle: value (degrees)
- C1-P2-C3: 98.1
- C1-P2-C4: 101.5
- C3-P2-C4: 98.5
- P2-C4-C5: 109.6
- P2-C4-C8: 111.1
- C5-C4-C8: 102.3
- C4-C5-C6: 104.7
- C5-C6-C7: 102.3
- C6-C7-C8: 112.1
- C7-C8-C9: 125.7
- C7-C8-C4: 110.6
- C9-C8-C4: 123.8
- C8-C9-C10: 120.9
- C8-C9-C14: 120.7

## CS(=O)(=O)C1=CCC[C@@H]1C(F)F

bond: length (Å)
- C1-S2: 1.766
- S2=O3: 1.431
- S2=O4: 1.436
- S2-C5: 1.747
- C5=C6: 1.334
- C6-C7: 1.501
- C7-C8: 1.541
- C8-C9: 1.545
- C9-C10: 1.517
- C10-F11: 1.362
- C10-F12: 1.362
- C9-C5: 1.511

angle: value (degrees)
- C1-S2-O3: 108.0
- C1-S2-O4: 107.4
- C1-S2-C5: 103.4
- O3-S2-O4: 120.5
- O3-S2-C5: 108.6
- O4-S2-C5: 107.6
- S2-C5-C6: 123.0
- S2-C5-C9: 124.2
- C6-C5-C9: 112.7
- C5-C6-C7: 111.2
- C6-C7-C8: 103.3
- C7-C8-C9: 105.8
- C8-C9-C10: 112.1
- C8-C9-C5: 101.8

## CS(=O)(=O)C1=CCC[C@@H]1C=O

bond: length (Å)
- C1-S2: 1.763
- S2=O3: 1.436
- S2=O4: 1.433
- S2-C5: 1.754
- C5=C6: 1.334
- C6-C7: 1.502
- C7-C8: 1.540
- C8-C9: 1.552
- C9-C10: 1.509
- C10=O11: 1.207
- C9-C5: 1.505

angle: value (degrees)
- C1-S2-O3: 108.1
- C1-S2-O4: 107.4
- C1-S2-C5: 105.7
- O3-S2-O4: 120.5
- O3-S2-C5: 106.6
- O4-S2-C5: 107.6
- S2-C5-C6: 122.9
- S2-C5-C9: 124.3
- C6-C5-C9: 112.6
- C5-C6-C7: 111.1
- C6-C7-C8: 103.1
- C7-C8-C9: 105.1
- C8-C9-C10: 109.7
- C8-C9-C5: 102.0

## CS(=O)(=O)C1=CCC[C@@H]1CC(=O)O

bond: length (Å)
- C1-S2: 1.763
- S2=O3: 1.433
- S2=O4: 1.438
- S2-C5: 1.753
- C5=C6: 1.336
- C6-C7: 1.502
- C7-C8: 1.536
- C8-C9: 1.543
- C9-C10: 1.522
- C10-C11: 1.503
- C11=O12: 1.207
- C11-O13: 1.340
- C9-C5: 1.518

angle: value (degrees)
- C1-S2-O3: 108.1
- C1-S2-O4: 108.1
- C1-S2-C5: 104.2
- O3-S2-O4: 119.8
- O3-S2-C5: 108.0
- O4-S2-C5: 107.5
- S2-C5-C6: 121.1
- S2-C5-C9: 126.3
- C6-C5-C9: 112.6
- C5-C6-C7: 111.1
- C6-C7-C8: 102.6
- C7-C8-C9: 106.0
- C8-C9-C10: 111.9
- C8-C9-C5: 100.9

## CS(=O)(=O)[C@@H]1C=CCC1

bond: length (Å)
- C1-S2: 1.769
- S2=O3: 1.435
- S2=O4: 1.435
- S2-C5: 1.792
- C5-C6: 1.501
- C6=C7: 1.334
- C7-C8: 1.504
- C8-C9: 1.542
- C9-C5: 1.540

angle: value (degrees)
- C1-S2-O3: 107.8
- C1-S2-O4: 107.9
- C1-S2-C5: 104.8
- O3-S2-O4: 120.0
- O3-S2-C5: 107.8
- O4-S2-C5: 107.5
- S2-C5-C6: 111.8
- S2-C5-C9: 113.6
- C6-C5-C9: 104.2
- C5-C6-C7: 111.3
- C6-C7-C8: 112.5
- C7-C8-C9: 103.4
- C8-C9-C5: 105.7

## CS(=O)(=O)[C@@H]1CCC=C1C=O

bond: length (Å)
- C1-S2: 1.763
- S2=O3: 1.435
- S2=O4: 1.437
- S2-C5: 1.801
- C5-C6: 1.545
- C6-C7: 1.540
- C7-C8: 1.497
- C8=C9: 1.342
- C9-C10: 1.461
- C10=O11: 1.214
- C9-C5: 1.504

angle: value (degrees)
- C1-S2-O3: 107.8
- C1-S2-O4: 108.4
- C1-S2-C5: 106.2
- O3-S2-O4: 119.5
- O3-S2-C5: 106.5
- O4-S2-C5: 107.6
- S2-C5-C6: 106.8
- S2-C5-C9: 113.3
- C6-C5-C9: 102.8
- C5-C6-C7: 105.1
- C6-C7-C8: 102.9
- C7-C8-C9: 112.1
- C8-C9-C10: 123.8
- C8-C9-C5: 111.2